**Computed tautomeric equilibria (isolated molecules, 298.15 K, ±1.7 kJ/mol)**

tautomer A,tautomer B,ΔH (A to B) (kJ/mol),ΔG (A to B) (kJ/mol)
CC(=O)NCC1CC1,C=C(O)NCC1CC1,100.6,103.9
CC(=O)NCC1CC1,CC(O)=NCC1CC1,55.7,57.6
CC(=O)NCF,C=C(O)NCF,94.1,98.5
CC(=O)NCF,CC(O)=NCF,49.8,52.9
CC(=O)NCN(C)C,C=C(O)NCN(C)C,95.1,101.7
CC(=O)NCN(C)C,CC(O)=NCN(C)C,39.0,44.4
CC(=O)NC[SiH3],CC(O)=NC[SiH3],48.1,49.8
CC(=O)NC[SiH3],C=C(O)NC[SiH3],100.3,104.1
CC(C)CC(=O)NCO,CC(C)CC(O)=NCO,59.8,59.9
CC(C)CC(=O)NCO,CC(C)C=C(O)NCO,113.0,111.0
CC(C)CNC(=O)CN,CC(C)CNC(O)C=N,101.1,102.7
CC(C)CNC(=O)CN,CC(C)CNC(O)=CN,110.9,111.8
CC(C)CNC(=O)CN,CC(C)CN=C(O)CN,57.0,58.5
CC(C)CNC(=O)CO,CC(C)CNC(O)=CO,113.3,115.5
CC(C)CNC(=O)CO,CC(C)CNC(O)C=O,82.0,82.9
CC(C)CNC(=O)CO,CC(C)CN=C(O)CO,59.4,61.4
CC(C)CNC(=O)CS,CC(C)CNC(O)=CS,84.4,87.0
CC(C)CNC(=O)CS,CC(C)CN=C(O)CS,60.8,62.2
CC(C)CNC(=O)CS,CC(C)CNC(O)C=S,127.6,129.3